Enthalpies of isomers (calculated, isolated molecules, 298.15 K):

C18H22N2O (±0.3 kcal/mol):

isomer	enthalpy above the lowest of these (kcal/mol)
c1c(CO[C@H]2CC[C@@H]3CCC[C@@H]32)c2c(c3cn[nH]c13)CC2	0.0
c1c(CO[C@H]2CC[C@H]3CCC[C@H]32)c2c(c3cn[nH]c13)CC2	0.4
c1c(CO[C@H]2CC[C@H]3CCC[C@@H]32)c2c(c3cn[nH]c13)CC2	8.1
c1c(CO[C@H]2CC[C@@H]3CCC[C@H]32)c2c(c3cn[nH]c13)CC2	8.3

C5H5F3O (±0.19 kcal/mol):

isomer	enthalpy above the lowest of these (kcal/mol)
O=C/C=C/CC(F)(F)F	0.0
O=C/C=C\CC(F)(F)F	2.7

C15H14F3NO2 (±0.3 kcal/mol):

isomer	enthalpy above the lowest of these (kcal/mol)
FC(F)(F)O[C@]12CC[C@@]1(C#Cc1ccc[nH]1)CO[C@H]1C[C@H]12	0.0
FC(F)(F)O[C@]12CC[C@]1(C#Cc1ccc[nH]1)CO[C@@H]1C[C@@H]12	15.8
FC(F)(F)O[C@]12CC[C@]1(C#Cc1ccc[nH]1)CO[C@H]1C[C@H]12	17.7

C11H15F3N2 (±0.7 kcal/mol):

isomer	enthalpy above the lowest of these (kcal/mol)
N#C[C@H]1CC[C@H]2C[C@@H](C(F)(F)F)CC[C@@H]2N1	0.0
CNc1ccc(C(C)(C)N)cc1C(F)(F)F	6.7
NCC(CN)Cc1ccc(C(F)(F)F)cc1	9.1
CN(C)[C@H](N)Cc1ccc(C(F)(F)F)cc1	16.3

C10H12 (±0.5 kcal/mol):

isomer	enthalpy above the lowest of these (kcal/mol)
C/C=C(/C)c1ccccc1	0.0
CC/C=C/c1ccccc1	0.8
C=Cc1ccccc1CC	1.9
C=CCCc1ccccc1	4.9
Cc1ccccc1C1CC1	8.4
CC#CC1=C[C@H]2CC[C@@H]1C2	42.1
C#C[C@@H]1CC[C@@H](C#C)CC1	64.9
C#C[C@H]1CCCC[C@@H]1C#C	65.5
C=C(C)C=C=CCC#CC	74.9
C#C[C@H]1C[C@H]1/C=C/C1CC1	84.6
C#CCC=C=CCC1CC1	92.2
C#CC[C@H]1C=C1C1CCC1	106.2

C4H6F4O3 (±0.5 kcal/mol):

isomer	enthalpy above the lowest of these (kcal/mol)
OC(O)(CCF)OC(F)(F)F	0.0
O[C@@H](CF)[C@H](O)OC(F)(F)F	11.4
FCOCOCOC(F)(F)F	24.3

C6H6F3NO (±0.2 kcal/mol):

isomer	enthalpy above the lowest of these (kcal/mol)
C=C/C=C(/C(N)=O)C(F)(F)F	0.0
C=C/C=C(\C(N)=O)C(F)(F)F	1.3

C12H21NO (±0.2 kcal/mol):

isomer	enthalpy above the lowest of these (kcal/mol)
CC(=O)[C@H]1CC[C@@H]2CCCN[C@H]2CC1	0.0
CC(=O)[C@H]1CC[C@H]2CCCN[C@@H]2CC1	0.9
CC(=O)[C@H]1CC[C@@H]2CCCN[C@@H]2CC1	1.5
CC(=O)[C@H]1CC[C@H]2CCCN[C@H]2CC1	3.8